Calculated bonds broken and formed (isolated molecules, 298.15 K, bond dissociation enthalpies in kcal/mol, ±0.5 kcal/mol):

N=C(O)COC(F)(F)F + chloromethane, CCl → CC(=N)O + FC(F)(F)OCCl: ΔH -0.6 kcal/mol
  broken: C-C in N=C(O)COC(F)(F)F 94.1, C-Cl in chloromethane, CCl 83.6
  formed: C-C in CC(=N)O 96.4, C-Cl in FC(F)(F)OCCl 81.9

N=C(O)C[SiH3] + chloromethane, CCl → methane, C + N=C(O)C([SiH3])Cl: ΔH -1.4 kcal/mol
  broken: H-C in N=C(O)C[SiH3] 95.4, C-Cl in chloromethane, CCl 83.6
  formed: H-C in methane, C 104.7, C-Cl in N=C(O)C([SiH3])Cl 75.7